Calculated conformers (gas phase, atoms numbered as in the SMILES, hydrogens last, machine-learned potential, ±0.4 kJ/mol)

Cc1ccccc1[C@@H](O)c1ccccc1C(F)(F)F:

| conformer | shape | ΔE (kJ/mol) |
| --- | --- | --- |
| 1 | C6-C7-C8-O9 -12°; C7-C8-O9-H28 -174°; C7-C8-C10-C11 -35°; C14-C15-C16-F17 -126° | 0.0 |
| 2 | C6-C7-C8-O9 -87°; C7-C8-O9-H28 -22°; C7-C8-C10-C11 -94°; C14-C15-C16-F17 128° | 7.0 |
| 3 | C6-C7-C8-O9 108°; C7-C8-O9-H28 -45°; C7-C8-C10-C11 -122°; C14-C15-C16-F17 -139° | 11.5 |
| 4 | C6-C7-C8-O9 -23°; C7-C8-O9-H28 -67°; C7-C8-C10-C11 -7°; C14-C15-C16-F17 -93° | 12.4 |

C[C@@H](COC(F)(F)F)c1nnno1:

| conformer | shape | ΔE (kJ/mol) |
| --- | --- | --- |
| 1 | C1-C2-C3-O4 -62°; C2-C3-O4-C5 -178°; C3-O4-C5-F6 -179°; C1-C2-C9-N10 -114° | 0.0 |
| 2 | C1-C2-C3-O4 -178°; C2-C3-O4-C5 -175°; C3-O4-C5-F6 61°; C1-C2-C9-N10 108° | 1.9 |
| 3 | C1-C2-C3-O4 -60°; C2-C3-O4-C5 -102°; C3-O4-C5-F6 -64°; C1-C2-C9-N10 -112° | 2.1 |
| 4 | C1-C2-C3-O4 62°; C2-C3-O4-C5 -179°; C3-O4-C5-F6 180°; C1-C2-C9-N10 161° | 3.6 |
| 5 | C1-C2-C3-O4 -179°; C2-C3-O4-C5 102°; C3-O4-C5-F6 -175°; C1-C2-C9-N10 -72° | 3.7 |

19
C[C@@H](COC(F)(F)F)c1nnno1 conformer 1, 0.0 kJ/mol
C 0.818 1.243 1.068
C 0.581 0.439 -0.212
C -0.352 -0.738 0.011
O 0.320 -1.588 0.953
C -0.327 -2.721 1.254
F 0.391 -3.382 2.142
F -1.539 -2.495 1.772
F -0.506 -3.506 0.187
C 0.015 1.311 -1.275
N -1.161 1.234 -1.816
N -1.184 2.283 -2.714
N -0.120 2.928 -2.711
O 0.739 2.314 -1.748
H 1.502 2.067 0.883
H 1.244 0.596 1.830
H -0.122 1.648 1.440
H 1.537 0.056 -0.575
H -0.531 -1.281 -0.914
H -1.304 -0.408 0.424

19
C[C@@H](COC(F)(F)F)c1nnno1 conformer 2, 1.9 kJ/mol
C 1.696 -1.476 0.264
C 0.626 -0.631 -0.428
C -0.648 -0.630 0.394
O -1.613 0.144 -0.328
C -2.777 0.337 0.310
F -2.624 1.003 1.458
F -3.384 -0.816 0.614
F -3.571 1.034 -0.477
C 1.115 0.759 -0.641
N 1.460 1.306 -1.764
N 1.869 2.574 -1.401
N 1.777 2.770 -0.176
O 1.268 1.562 0.401
H 1.345 -2.500 0.379
H 2.609 -1.491 -0.326
H 1.928 -1.076 1.249
H 0.411 -1.034 -1.417
H -1.012 -1.650 0.515
H -0.477 -0.184 1.374

19
C[C@@H](COC(F)(F)F)c1nnno1 conformer 3, 2.1 kJ/mol
C -1.764 0.440 -0.312
C -0.354 -0.151 -0.361
C 0.503 0.324 0.806
O 0.605 1.757 0.771
C 1.759 2.236 0.294
F 2.806 1.901 1.053
F 2.029 1.786 -0.941
F 1.678 3.551 0.249
C -0.416 -1.637 -0.338
N -0.018 -2.427 0.611
N -0.331 -3.690 0.147
N -0.868 -3.659 -0.976
O -0.953 -2.285 -1.361
H -1.705 1.524 -0.334
H -2.354 0.102 -1.160
H -2.269 0.138 0.606
H 0.128 0.143 -1.294
H 1.492 -0.128 0.786
H 0.033 0.077 1.754

19
C[C@@H](COC(F)(F)F)c1nnno1 conformer 4, 3.6 kJ/mol
C 0.239 -0.776 -1.842
C -0.397 0.314 -0.989
C -1.056 -0.240 0.265
O -0.018 -0.854 1.042
C -0.425 -1.426 2.184
F 0.628 -1.945 2.784
F -1.316 -2.401 1.972
F -1.002 -0.554 3.015
C 0.574 1.380 -0.603
N 0.277 2.574 -0.190
N 1.501 3.153 0.063
N 2.448 2.380 -0.181
O 1.876 1.154 -0.638
H -0.517 -1.505 -2.127
H 0.671 -0.355 -2.748
H 1.025 -1.287 -1.293
H -1.189 0.816 -1.547
H -1.520 0.558 0.842
H -1.800 -0.988 -0.008

C=C[C@@H]1CC[C@@H]([Si](C)(C)C)C1=O:

| conformer | shape | ΔE (kJ/mol) |
| --- | --- | --- |
| 1 | C1-C2-C3-C4 -12°; C5-C6-Si7-C8 -49° | 0.0 |
| 2 | C1-C2-C3-C4 -2°; C5-C6-Si7-C8 -178° | 2.8 |
| 3 | C1-C2-C3-C4 125°; C5-C6-Si7-C8 -178° | 5.1 |
| 4 | C1-C2-C3-C4 -133°; C5-C6-Si7-C8 -57° | 6.0 |
| 5 | C1-C2-C3-C4 120°; C5-C6-Si7-C8 -168° | 7.6 |